Molecules relaxed and distorted, computed positions (Å). Atoms in the order of the SMILES, hydrogens last

O=C(CS)/N=C/c1ccncc1:

Relaxed:
atom x y z
O1 2.875 1.550 0.834
C2 2.584 0.505 0.303
C3 3.570 -0.355 -0.440
S4 3.081 -0.593 -2.171
N5 1.289 -0.064 0.374
C6 0.316 0.730 0.155
C7 -1.080 0.292 0.249
C8 -2.106 1.194 -0.014
C9 -3.423 0.758 0.086
N10 -3.763 -0.487 0.422
C11 -2.767 -1.346 0.671
C12 -1.424 -1.012 0.601
H13 4.534 0.146 -0.452
H14 3.666 -1.320 0.052
H15 2.004 -1.342 -1.910
H16 0.492 1.774 -0.112
H17 -1.887 2.216 -0.293
H18 -4.240 1.439 -0.112
H19 -3.066 -2.349 0.942
H20 -0.653 -1.739 0.813

1.526 eV higher:
atom x y z
O1 2.851 1.549 0.877
C2 2.593 0.558 0.297
C3 3.590 -0.311 -0.446
S4 3.086 -0.579 -2.214
N5 1.277 -0.092 0.343
C6 0.356 0.652 0.300
C7 -1.091 0.288 0.262
C8 -2.088 1.251 -0.048
C9 -3.491 0.775 0.166
N10 -3.760 -0.517 0.396
C11 -2.758 -1.321 0.674
C12 -1.467 -1.082 0.613
H13 4.520 0.129 -0.432
H14 3.670 -1.302 0.076
H15 2.002 -1.283 -1.908
H16 0.441 1.770 -0.046
H17 -1.851 2.201 -0.312
H18 -4.243 1.453 -0.173
H19 -3.019 -2.306 0.965
H20 -0.621 -1.764 0.835

CC(=O)CC(=O)OCOC(F)(F)F:

1.734 eV higher:
atom x y z
C1 -1.264 0.206 3.131
C2 -2.065 -0.135 1.820
O3 -3.271 0.204 1.815
C4 -1.432 -0.743 0.682
C5 -0.627 0.269 -0.099
O6 -0.300 1.459 0.216
O7 -0.175 -0.256 -1.299
C8 0.585 0.629 -2.067
O9 1.998 0.608 -1.567
C10 2.709 -0.393 -2.015
F11 2.860 -0.330 -3.446
F12 3.990 -0.217 -1.587
F13 2.249 -1.584 -1.703
H14 -1.902 0.733 3.858
H15 -0.397 0.886 2.796
H16 -0.816 -0.676 3.474
H17 -2.102 -1.102 0.040
H18 -0.762 -1.401 0.940
H19 0.320 1.637 -1.894
H20 0.569 0.293 -2.984

Relaxed:
atom x y z
C1 -1.265 0.256 3.061
C2 -2.118 -0.059 1.866
O3 -3.309 0.146 1.834
C4 -1.424 -0.684 0.665
C5 -0.609 0.325 -0.097
O6 -0.356 1.443 0.250
O7 -0.184 -0.214 -1.272
C8 0.641 0.621 -2.051
O9 1.976 0.596 -1.584
C10 2.741 -0.414 -2.043
F11 2.842 -0.403 -3.376
F12 3.946 -0.274 -1.531
F13 2.270 -1.614 -1.702
H14 -1.859 0.761 3.815
H15 -0.425 0.880 2.759
H16 -0.861 -0.672 3.469
H17 -2.167 -1.113 -0.001
H18 -0.744 -1.481 0.976
H19 0.326 1.654 -1.968
H20 0.577 0.245 -3.067